Molecules relaxed and distorted, calculated positions (Å). Atoms in the order of the SMILES, hydrogens last

CN(C)C[C@H](N=O)C(=O)O

159.4 kcal/mol higher:
{"atoms": ["C", "N", "C", "C", "C", "N", "O", "C", "O", "O", "H", "H", "H", "H", "H", "H", "H", "H", "H", "H"],
 "positions": [[1.196, -1.266, 0.613], [-0.144, -0.557, 0.756], [-0.331, -0.36, 2.15], [0.207, 0.854, 0.108], [-0.023, 0.604, -1.502], [0.215, 2.04, -2.018], [0.916, 2.187, -2.651], [-1.391, 0.161, -1.791], [-1.748, 0.546, -2.866], [-1.863, -0.867, -1.102], [2.138, -0.92, 1.182], [0.91, -2.277, 1.212], [1.352, -1.53, -0.421], [-0.315, -1.139, 2.696], [0.487, 0.281, 2.807], [-1.158, 0.322, 2.394], [-0.649, 1.594, 0.324], [1.082, 1.252, 0.397], [0.834, 0.081, -1.819], [-1.357, -0.809, -0.243]]}

Relaxed:
{"atoms": ["C", "N", "C", "C", "C", "N", "O", "C", "O", "O", "H", "H", "H", "H", "H", "H", "H", "H", "H", "H"],
 "positions": [[1.122, -1.335, 0.654], [-0.042, -0.467, 0.802], [-0.317, -0.235, 2.216], [0.146, 0.805, 0.105], [0.007, 0.656, -1.408], [0.112, 2.039, -1.972], [0.984, 2.15, -2.792], [-1.339, 0.094, -1.879], [-1.816, 0.431, -2.926], [-1.903, -0.803, -1.075], [2.022, -0.877, 1.085], [0.931, -2.278, 1.16], [1.308, -1.546, -0.397], [-0.472, -1.189, 2.713], [0.511, 0.288, 2.71], [-1.22, 0.364, 2.319], [-0.62, 1.501, 0.448], [1.124, 1.247, 0.34], [0.803, 0.049, -1.845], [-1.339, -0.891, -0.261]]}

CC(=O)CC(=O)/C=C(\O)Cl

104.6 kcal/mol higher:
{"atoms": ["C", "C", "O", "C", "C", "O", "C", "C", "O", "Cl", "H", "H", "H", "H", "H", "H", "H"],
 "positions": [[-1.274, -0.151, 2.167], [-1.114, -1.072, 0.797], [-0.665, -2.13, 0.9], [-1.158, -0.464, -0.396], [-0.115, 0.413, -0.657], [0.159, 1.701, -0.317], [1.073, -0.236, -1.21], [2.315, 0.501, -1.471], [2.505, 1.868, -1.046], [3.669, -0.249, -2.066], [-1.041, 0.714, 2.106], [-2.477, 0.0, 2.197], [-0.916, -0.679, 3.063], [-1.403, -1.033, -1.247], [-2.044, 0.307, -0.347], [1.2, -1.311, -1.592], [1.403, 1.981, -0.716]]}

Relaxed:
{"atoms": ["C", "C", "O", "C", "C", "O", "C", "C", "O", "Cl", "H", "H", "H", "H", "H", "H", "H"],
 "positions": [[-1.329, -0.241, 2.162], [-1.073, -1.062, 0.931], [-0.729, -2.22, 0.966], [-1.248, -0.343, -0.404], [0.001, 0.462, -0.679], [0.044, 1.658, -0.35], [1.121, -0.216, -1.273], [2.262, 0.495, -1.485], [2.412, 1.759, -1.192], [3.646, -0.227, -2.182], [-0.83, 0.726, 2.079], [-2.398, -0.041, 2.237], [-0.993, -0.774, 3.045], [-1.396, -1.094, -1.176], [-2.087, 0.347, -0.359], [1.069, -1.26, -1.528], [1.529, 2.031, -0.793]]}